**Calculated conformers of CC(=O)c1ccc2cc(S)oc2c1 (isolated molecules, atoms numbered as in the SMILES, hydrogens last, machine-learned potential, ±0.004 eV)**

conformer,shape,energy above the lowest (eV)
1,C1-C2-C4-C5 -1°; C8-C9-S10-H20 135°,0.000
2,C1-C2-C4-C5 178°; C8-C9-S10-H20 -129°,0.001
3,C1-C2-C4-C5 0°; C8-C9-S10-H20 2°,0.034
4,C1-C2-C4-C5 -179°; C8-C9-S10-H20 2°,0.036